A distorted molecule: calculated positions (Å) and forces (eV/Å, ±0.009); atoms in the order of the SMILES, hydrogens last

# CCOS(=O)(=O)c1ccccc1

Energy above the relaxed shape: 6.50 eV

atom x y z Fx Fy Fz
C1 -2.34 -1.89 -1.54 -3.26 -0.92 -0.83
C2 -1.89 -0.87 -0.47 -1.27 -0.93 -4.78
O3 -1.56 0.37 -1.32 0.34 -1.52 4.84
S4 -1.04 1.47 -0.17 -4.82 4.35 -10.38
O5 -1.87 1.59 0.90 -4.27 -0.13 4.29
O6 -0.90 2.58 -1.10 0.32 -0.64 1.26
C7 0.29 1.05 0.39 16.10 -4.63 2.20
C8 1.59 1.05 -0.49 -2.10 -0.09 1.26
C9 2.98 0.61 -0.10 -7.25 3.52 -4.73
C10 2.97 0.21 1.11 2.53 -4.32 6.72
C11 1.92 0.07 2.14 -0.37 5.31 -14.45
C12 0.72 0.51 1.65 -5.95 0.90 2.99
H13 -3.24 -1.48 -2.28 2.34 -0.60 2.19
H14 -1.50 -2.03 -2.21 0.15 -0.76 -0.17
H15 -2.86 -2.94 -1.12 1.96 2.74 -0.89
H16 -2.73 -0.77 0.11 -1.80 1.43 1.52
H17 -1.14 -1.26 0.13 1.80 -0.05 0.53
H18 1.21 1.29 -1.44 0.82 0.49 -1.55
H19 3.74 0.59 -0.81 0.85 -0.05 -0.54
H20 3.93 -0.32 1.22 -0.12 0.23 1.51
H21 2.02 -0.24 2.98 1.60 -4.01 10.52
H22 -0.23 0.52 2.41 2.41 -0.32 -1.51